## Conformers (computed, isolated molecules, atoms numbered as in the SMILES, hydrogens last, ±0.1 kcal/mol)

### Nc1conc1C[C@H]1CCCC[C@@H]1O/C=N/O

conformer	shape	ΔE (kcal/mol)
1	H18-N1-C2-C3 153°; N5-C6-C7-C8 -100°; C6-C7-C8-C9 91°; C12-C13-O14-C15 81°; C13-O14-C15-N16 0°; C7 on C8 equatorial; O14 on C13 equatorial	0.00
2	H18-N1-C2-C3 -116°; N5-C6-C7-C8 126°; C6-C7-C8-C9 -175°; C12-C13-O14-C15 86°; C13-O14-C15-N16 -4°; C7 on C8 equatorial; O14 on C13 equatorial	1.52
3	H18-N1-C2-C3 -26°; N5-C6-C7-C8 -110°; C6-C7-C8-C9 75°; C12-C13-O14-C15 75°; C13-O14-C15-N16 -165°; C7 on C8 equatorial; O14 on C13 equatorial	2.86
4	H18-N1-C2-C3 156°; N5-C6-C7-C8 -102°; C6-C7-C8-C9 71°; C12-C13-O14-C15 164°; C13-O14-C15-N16 4°; hydrogen bond N1-H···N16 2.23 Å	3.45

### Nc1csc(CO)c1/N=C/[C@H]1CS[C@@H]2CNCC[C@H]2[C@@H]1F

conformer	shape	ΔE (kcal/mol)
1	H22-N1-C2-C3 -31°; S4-C5-C6-O7 -97°; C5-C6-O7-H27 54°; C5-C8-N9-C10 -43°; N9-C10-C11-C12 108°; C10 on C11 equatorial; C15 on C14 equatorial; C18 on C19 equatorial; F21 on C20 equatorial; S13 on C14 equatorial; C20 on C19 equatorial	0.00
2	H22-N1-C2-C3 -34°; S4-C5-C6-O7 -99°; C5-C6-O7-H27 54°; C5-C8-N9-C10 -48°; N9-C10-C11-C12 -104°; C10 on C11 equatorial; C15 on C14 equatorial; C18 on C19 equatorial; F21 on C20 equatorial; S13 on C14 equatorial; C20 on C19 equatorial	0.69
3	H22-N1-C2-C3 -17°; S4-C5-C6-O7 -132°; C5-C6-O7-H27 -56°; C5-C8-N9-C10 -154°; N9-C10-C11-C12 -30°; C10 on C11 equatorial; C15 on C14 equatorial; C18 on C19 equatorial; F21 on C20 equatorial; S13 on C14 equatorial; C20 on C19 equatorial; hydrogen bond O7-H···N9 2.15 Å	2.68
4	H22-N1-C2-C3 144°; S4-C5-C6-O7 138°; C5-C6-O7-H27 57°; C5-C8-N9-C10 144°; N9-C10-C11-C12 103°; C10 on C11 equatorial; C15 on C14 equatorial; C18 on C19 equatorial; F21 on C20 equatorial; S13 on C14 equatorial; C20 on C19 equatorial; hydrogen bond O7-H···N9 2.14 Å	2.94